Calculated conformers (gas phase, atoms numbered as in the SMILES, hydrogens last, machine-learned potential, ±0.1 kcal/mol):

**C[C@@]1(B(O)OCSc2cccc3c2CCC3)CCNCC[C@H](N)C1**

conformer  shape                                                                                      energy above the lowest (kcal/mol)
1          C1-C2-B3-O4 98°; C2-B3-O4-H28 2°; C2-B3-O5-C6 -170°; B3-O5-C6-S7 87°; O5-C6-S7-C8 36°      0.00
2          C1-C2-B3-O4 -110°; C2-B3-O4-H28 165°; C2-B3-O5-C6 -179°; B3-O5-C6-S7 57°; O5-C6-S7-C8 34°  0.46
3          C1-C2-B3-O4 58°; C2-B3-O4-H28 -1°; C2-B3-O5-C6 175°; B3-O5-C6-S7 -83°; O5-C6-S7-C8 -89°    0.78
4          C1-C2-B3-O4 29°; C2-B3-O4-H28 173°; C2-B3-O5-C6 166°; B3-O5-C6-S7 -117°; O5-C6-S7-C8 54°   4.69
5          C1-C2-B3-O4 -123°; C2-B3-O4-H28 -1°; C2-B3-O5-C6 173°; B3-O5-C6-S7 -93°; O5-C6-S7-C8 167°  5.18

**C[C@@]1(Br)[C@@H]2[C@H](CSC[C@@H]2F)[C@@H]1N**

conformer  shape                                                                             energy above the lowest (kcal/mol)
1          C5-C11-N12-H24 -157°; C2 on C4 equatorial; C11 on C5 equatorial; F10 on C9 axial  0.00
2          C5-C11-N12-H24 -58°; C2 on C4 equatorial; C11 on C5 equatorial; F10 on C9 axial   2.56
3          C5-C11-N12-H24 -55°                                                               2.83
4          C5-C11-N12-H24 67°                                                                5.13

**C[C@@]1(Br)[C@@H]2[C@H](CSC[C@@H]2F)[C@H]1N**

conformer  shape                                                                             energy above the lowest (kcal/mol)
1          C5-C11-N12-H24 -180°; C2 on C4 equatorial; C11 on C5 equatorial; F10 on C9 axial  0.00
2          C5-C11-N12-H24 33°; C2 on C4 equatorial; C11 on C5 equatorial; F10 on C9 axial    1.37
3          C5-C11-N12-H24 -178°                                                              3.40
4          C5-C11-N12-H24 -85°                                                               4.83

**C[C@@]1(Br)[C@@H]2[C@H](CSC[C@H]2F)[C@@H]1N**

conformer  shape                                                                                 energy above the lowest (kcal/mol)
1          C5-C11-N12-H24 86°; C2 on C4 equatorial; C11 on C5 equatorial; F10 on C9 equatorial   0.00
2          C5-C11-N12-H24 -58°; C2 on C4 equatorial; C11 on C5 equatorial; F10 on C9 equatorial  2.34
3          C5-C11-N12-H24 -172°                                                                  2.86
4          C5-C11-N12-H24 -55°                                                                   5.09

**C[C@@]1(Br)C[C@@H](S(N)(=O)=O)CC[C@H]1/C=N/O**

conformer  shape                                                                                                                                                             energy above the lowest (kcal/mol)
1          C4-C5-S6-N7 -175°; C5-S6-N7-H22 -120°; C11-C12-C13-N14 -118°; C13-N14-O15-H30 -180°; C1 on C2 equatorial; Br3 on C2 axial; S6 on C5 equatorial; C13 on C12 axial  0.00
2          C4-C5-S6-N7 63°; C5-S6-N7-H22 116°; C11-C12-C13-N14 -118°; C13-N14-O15-H30 -179°; C1 on C2 equatorial; Br3 on C2 axial; S6 on C5 equatorial; C13 on C12 axial     0.15
3          C4-C5-S6-N7 -62°; C5-S6-N7-H22 122°; C11-C12-C13-N14 102°; C13-N14-O15-H30 178°; C1 on C2 equatorial; Br3 on C2 axial; S6 on C5 equatorial; C13 on C12 axial      0.80
4          C4-C5-S6-N7 -175°; C5-S6-N7-H22 -117°; C11-C12-C13-N14 7°; C13-N14-O15-H30 -178°; C1 on C2 equatorial; Br3 on C2 axial; S6 on C5 equatorial; C13 on C12 axial     0.82
5          C4-C5-S6-N7 64°; C5-S6-N7-H22 -118°; C11-C12-C13-N14 103°; C13-N14-O15-H30 -180°; C1 on C2 equatorial; Br3 on C2 axial; S6 on C5 equatorial; C13 on C12 axial     0.99

**C[C@@]1(Br)C[C@@H](S(N)(=O)=O)CC[C@H]1/C=N\O**

conformer  shape                                                                                                                                                           energy above the lowest (kcal/mol)
1          C4-C5-S6-N7 -62°; C5-S6-N7-H22 -112°; C11-C12-C13-N14 -136°; C13-N14-O15-H30 177°; C1 on C2 equatorial; Br3 on C2 axial; S6 on C5 equatorial; C13 on C12 axial  0.00
2          C4-C5-S6-N7 -174°; C5-S6-N7-H22 114°; C11-C12-C13-N14 -135°; C13-N14-O15-H30 178°; C1 on C2 equatorial; Br3 on C2 axial; S6 on C5 equatorial; C13 on C12 axial  0.12
3          C4-C5-S6-N7 63°; C5-S6-N7-H22 -119°; C11-C12-C13-N14 -136°; C13-N14-O15-H30 178°; C1 on C2 equatorial; Br3 on C2 axial; S6 on C5 equatorial; C13 on C12 axial   0.30
4          C4-C5-S6-N7 -173°; C5-S6-N7-H22 -121°; C11-C12-C13-N14 85°; C13-N14-O15-H30 -177°; C1 on C2 equatorial; Br3 on C2 axial; S6 on C5 equatorial; C13 on C12 axial  5.10